Computed enthalpies of isomers (isolated molecules, 298.15 K):

**C11H15NO2 (±0.03 eV)**

isomer	relative enthalpy (eV)
CN(/C=C\Oc1ccccc1)CCO	0.000
COc1ccc(C[C@H](N)[C@H]2CO2)cc1	0.006

**C8H15ClN2 (±0.009 eV)**

isomer	relative enthalpy (eV)
C=C[C@H](N/C=C\CCl)N(C)C	0.000
C=C[C@H](N/C=C/CCl)N(C)C	0.022

**C6H10F3NO (±0.009 eV)**

isomer	relative enthalpy (eV)
CN(C)/C=C/OCC(F)(F)F	0.000
CN(C)/C=C\OCC(F)(F)F	0.035

**C7H11NO2 (±0.009 eV)**

isomer	relative enthalpy (eV)
C=C(C)[C@H]1C(=O)N[C@@H]1CO	0.000
C=C(C)[C@H]1C(=O)N[C@H]1CO	0.057

**C10H13NO2 (±0.01 eV)**

isomer	relative enthalpy (eV)
C=C[C@H](C#CC)C[C@@H](C=C)[N+](=O)[O-]	0.000
C=C[C@H](C#CC)C[C@H](C=C)[N+](=O)[O-]	0.013

**C8H11NO3 (±0.01 eV)**

isomer	relative enthalpy (eV)
C=C[C@H](C=O)O/C=C\NC(C)=O	0.000
C=C[C@H](C=O)O/C=C/NC(C)=O	0.153